Computed positions (Å) and forces (eV/Å, ±0.009), a distorted molecule. Atoms in the order of the SMILES, hydrogens last

**C#CCOC(=O)/C=C\C=O**

Energy above the relaxed shape: 1.289 eV

Positions:
C1 4.095 -0.125 1.543
C2 3.176 -0.034 0.773
C3 2.084 0.082 -0.183
O4 0.847 -0.059 0.535
C5 -0.240 0.059 -0.386
O6 -0.198 0.226 -1.432
C7 -1.461 -0.124 0.592
C8 -2.723 -0.094 0.141
C9 -3.167 0.099 -1.259
O10 -4.350 0.104 -1.526
H11 4.904 -0.206 2.226
H12 2.146 -0.692 -0.947
H13 2.100 1.049 -0.683
H14 -1.272 -0.273 1.646
H15 -3.535 -0.221 0.844
H16 -2.399 0.233 -2.026

Forces:
C1 0.102 -0.011 0.088
C2 0.004 0.030 -0.163
C3 0.040 -0.073 0.345
O4 -0.291 0.260 -1.704
C5 -1.561 -3.200 20.026
O6 1.014 2.710 -16.999
C7 0.379 0.272 -1.605
C8 -0.001 -0.027 0.154
C9 -0.043 -0.033 0.247
O10 0.035 0.016 -0.110
H11 -0.027 0.001 -0.014
H12 0.097 -0.020 -0.001
H13 0.098 0.042 -0.001
H14 0.289 0.029 -0.178
H15 -0.084 -0.003 -0.006
H16 -0.050 0.008 -0.080